# Calculated conformers (isolated molecules, atoms numbered as in the SMILES, hydrogens last, machine-learned potential, ±0.1 kcal/mol)

## CC(C)c1ccnc(C(C)C)n1

conformer,shape,relative energy (kcal/mol)
1,C1-C2-C4-C5 -119°; N7-C8-C9-C10 119°,0.00
2,C1-C2-C4-C5 119°; N7-C8-C9-C10 -61°,0.12
3,C1-C2-C4-C5 62°; N7-C8-C9-C10 119°,0.89
4,C1-C2-C4-C5 62°; N7-C8-C9-C10 -61°,0.98

## O=C(Nc1ccnnn1)C1CCCC1

conformer,shape,relative energy (kcal/mol)
1,O1-C2-N3-C4 4°; C2-N3-C4-C5 -3°; O1-C2-C10-C11 22°,0.00
2,O1-C2-N3-C4 3°; C2-N3-C4-C5 -3°; O1-C2-C10-C11 11°,0.31
3,O1-C2-N3-C4 0°; C2-N3-C4-C5 -3°; O1-C2-C10-C11 128°,1.16
4,O1-C2-N3-C4 176°; C2-N3-C4-C5 179°; O1-C2-C10-C11 -12°,5.31
5,O1-C2-N3-C4 178°; C2-N3-C4-C5 -175°; O1-C2-C10-C11 98°,5.32

## CN(C)C[C@@H](Cl)CC#N

conformer,shape,relative energy (kcal/mol)
1,C1-N2-C4-C5 -80°; N2-C4-C5-Cl6 -179°; C4-C5-C7-C8 -53°,0.00
2,C1-N2-C4-C5 166°; N2-C4-C5-Cl6 -179°; C4-C5-C7-C8 173°,0.56
3,C1-N2-C4-C5 -73°; N2-C4-C5-Cl6 -174°; C4-C5-C7-C8 81°,1.23
4,C1-N2-C4-C5 -169°; N2-C4-C5-Cl6 61°; C4-C5-C7-C8 65°,1.91
5,C1-N2-C4-C5 -162°; N2-C4-C5-Cl6 -85°; C4-C5-C7-C8 170°,2.59

## CSc1nc(/C(=N/O)N(C)C)no1

conformer,shape,relative energy (kcal/mol)
1,C1-S2-C3-N4 0°; N4-C5-C6-N7 0°; C6-N7-O8-H17 0°; C5-C6-N9-C10 65°,0.00
2,C1-S2-C3-N4 1°; N4-C5-C6-N7 -29°; C6-N7-O8-H17 -176°; C5-C6-N9-C10 -33°,1.00
3,C1-S2-C3-N4 1°; N4-C5-C6-N7 -27°; C6-N7-O8-H17 -178°; C5-C6-N9-C10 -50°,1.02
4,C1-S2-C3-N4 -1°; N4-C5-C6-N7 139°; C6-N7-O8-H17 -8°; C5-C6-N9-C10 91°,1.49
5,C1-S2-C3-N4 -180°; N4-C5-C6-N7 -3°; C6-N7-O8-H17 -1°; C5-C6-N9-C10 68°,1.72

## CP(C)[C@@H](Cl)[Si@@](CCC(N)=O)(CB(O)O)c1ncno1

conformer,shape,relative energy (kcal/mol)
1,C1-P2-C4-Cl5 151°; P2-C4-Si6-C7 45°; C4-Si6-C7-C8 -167°; Si6-C7-C8-C9 -60°; C7-C8-C9-N10 118°; hydrogen bond N10-H···N17 2.17 Å; hydrogen bond O15-H···O11 1.81 Å,0.00
2,C1-P2-C4-Cl5 -52°; P2-C4-Si6-C7 34°; C4-Si6-C7-C8 52°; Si6-C7-C8-C9 64°; C7-C8-C9-N10 -153°; hydrogen bond O15-H···O11 1.91 Å,0.61
3,C1-P2-C4-Cl5 -48°; P2-C4-Si6-C7 42°; C4-Si6-C7-C8 44°; Si6-C7-C8-C9 122°; C7-C8-C9-N10 70°; hydrogen bond O14-H···O11 2.09 Å; hydrogen bond O15-H···O11 2.24 Å,5.02
4,C1-P2-C4-Cl5 53°; P2-C4-Si6-C7 49°; C4-Si6-C7-C8 174°; Si6-C7-C8-C9 -73°; C7-C8-C9-N10 148°,5.82
5,C1-P2-C4-Cl5 47°; P2-C4-Si6-C7 155°; C4-Si6-C7-C8 -173°; Si6-C7-C8-C9 -168°; C7-C8-C9-N10 -150°,7.42

## CP(C)[C@@H](Cl)[Si@](CCC(N)=O)(CB(O)O)c1ncno1

conformer,shape,relative energy (kcal/mol)
1,C1-P2-C4-Cl5 168°; P2-C4-Si6-C7 -41°; C4-Si6-C7-C8 -47°; Si6-C7-C8-C9 -64°; C7-C8-C9-N10 166°; hydrogen bond O14-H···O11 1.88 Å,0.00
2,C1-P2-C4-Cl5 -53°; P2-C4-Si6-C7 44°; C4-Si6-C7-C8 -169°; Si6-C7-C8-C9 -50°; C7-C8-C9-N10 -110°; hydrogen bond O15-H···O11 1.93 Å,4.43
3,C1-P2-C4-Cl5 58°; P2-C4-Si6-C7 -52°; C4-Si6-C7-C8 179°; Si6-C7-C8-C9 -144°; C7-C8-C9-N10 80°; hydrogen bond N10-H···N17 2.21 Å,6.62
4,C1-P2-C4-Cl5 71°; P2-C4-Si6-C7 -39°; C4-Si6-C7-C8 -61°; Si6-C7-C8-C9 -67°; C7-C8-C9-N10 142°,7.52